Enthalpies of homolysis (calculated, gas phase, 298.15 K, ±0.6 kcal/mol):

**C=Cc1cc2cnnnc2c2cc(C)cc(C)c12**

bond: radicals formed, enthalpy of homolysis (kcal/mol)
C-H: [CH2]c1cc(C)cc2c1c(C=C)cc1cnnnc12 + [H] (hydrogen atom), 88.6
C-H: [CH2]c1cc(C)c2c(C=C)cc3cnnnc3c2c1 + [H] (hydrogen atom), 89.3
C-H: C=[C]c1cc2cnnnc2c2cc(C)cc(C)c12 + [H] (hydrogen atom), 97.3
C-C: C=Cc1cc2cnnnc2c2cc(C)c[c]c12 + [CH3] (methyl radical), 97.3
C-C: C=Cc1cc2cnnnc2c2c[c]cc(C)c12 + [CH3] (methyl radical), 104.4
C-H: C=Cc1cc2[c]nnnc2c2cc(C)cc(C)c12 + [H] (hydrogen atom), 105.4
C-C: [CH]=C (vinyl radical) + Cc1cc(C)c2[c]cc3cnnnc3c2c1, 109.0
C-H: [CH]=Cc1cc2cnnnc2c2cc(C)cc(C)c12 + [H] (hydrogen atom), 111.8
C-H: C=Cc1cc2cnnnc2c2cc(C)[c]c(C)c12 + [H] (hydrogen atom), 111.9
C-H: C=Cc1[c]c2cnnnc2c2cc(C)cc(C)c12 + [H] (hydrogen atom), 113.4
C-H: C=Cc1cc2cnnnc2c2[c]c(C)cc(C)c12 + [H] (hydrogen atom), 114.6

**NCC(O)Cc1ccc(C(F)(F)F)cc1**

C-C: NC[CH]O + [CH2]c1ccc(C(F)(F)F)cc1, 74.3
C-C: [CH2]N + O[CH]Cc1ccc(C(F)(F)F)cc1, 82.3
C-N: [NH2] (amino radical) + [CH2]C(O)Cc1ccc(C(F)(F)F)cc1, 88.7
C-H: NCC(O)[CH]c1ccc(C(F)(F)F)cc1 + [H] (hydrogen atom), 90.2
C-H: NC[C](O)Cc1ccc(C(F)(F)F)cc1 + [H] (hydrogen atom), 92.6
C-H: N[CH]C(O)Cc1ccc(C(F)(F)F)cc1 + [H] (hydrogen atom), 93.4
C-O: NC[CH]Cc1ccc(C(F)(F)F)cc1 + [OH] (hydroxyl radical), 98.2
N-H: [NH]CC(O)Cc1ccc(C(F)(F)F)cc1 + [H] (hydrogen atom), 100.6
C-C: [CH2]C(O)CN + FC(F)(F)c1cc[c]cc1, 104.8
O-H: NCC([O])Cc1ccc(C(F)(F)F)cc1 + [H] (hydrogen atom), 107.9
C-C: NCC(O)Cc1cc[c]cc1 + F[C](F)F, 111.1
C-H: NCC(O)Cc1[c]cc(C(F)(F)F)cc1 + [H] (hydrogen atom), 112.8
C-H: NCC(O)Cc1c[c]c(C(F)(F)F)cc1 + [H] (hydrogen atom), 113.9
C-F: NCC(O)Cc1ccc([C](F)F)cc1 + [F] (fluorine atom), 119.7

**CNc1ccc(C(C)(COc2ccon2)CC(N)=O)o1**

C-N: [CH3] (methyl radical) + CC(COc1ccon1)(CC(N)=O)c1ccc([NH])o1, 61.0
C-C: CNc1ccc([C](C)COc2ccon2)o1 + [CH2]C(N)=O, 70.0
C-C: CNc1ccc([C](C)CC(N)=O)o1 + [CH2]Oc1ccon1, 71.6
C-C: CNc1ccc([C](COc2ccon2)CC(N)=O)o1 + [CH3] (methyl radical), 72.7
C-O: [CH2]C(C)(CC(N)=O)c1ccc(NC)o1 + [O]c1ccon1, 74.7
N-H: C[N]c1ccc(C(C)(COc2ccon2)CC(N)=O)o1 + [H] (hydrogen atom), 78.0
C-C: [CH2]C(C)(COc1ccon1)c1ccc(NC)o1 + N[C]=O, 89.2
C-H: [CH2]Nc1ccc(C(C)(COc2ccon2)CC(N)=O)o1 + [H] (hydrogen atom), 93.6
C-H: CNc1ccc(C(C)([CH]C(N)=O)COc2ccon2)o1 + [H] (hydrogen atom), 96.7
C-H: CNc1ccc(C(C)([CH]Oc2ccon2)CC(N)=O)o1 + [H] (hydrogen atom), 99.4
C-N: CNc1ccc(C(C)(C[C]=O)COc2ccon2)o1 + [NH2] (amino radical), 100.0
C-H: [CH2]C(COc1ccon1)(CC(N)=O)c1ccc(NC)o1 + [H] (hydrogen atom), 103.4
C-O: CNc1ccc(C(C)(C[O])CC(N)=O)o1 + [c]1ccon1, 107.7
C-N: C[NH] + CC(COc1ccon1)(CC(N)=O)c1cc[c]o1, 109.2
C-C: CNc1cc[c]o1 + C[C](COc1ccon1)CC(N)=O, 110.9
N-H: CNc1ccc(C(C)(COc2ccon2)CC([NH])=O)o1 + [H] (hydrogen atom), 113.4
C-H: CNc1ccc(C(C)(COc2c[c]on2)CC(N)=O)o1 + [H] (hydrogen atom), 118.2
C-H: CNc1c[c]c(C(C)(COc2ccon2)CC(N)=O)o1 + [H] (hydrogen atom), 119.6
C-H: CNc1[c]cc(C(C)(COc2ccon2)CC(N)=O)o1 + [H] (hydrogen atom), 120.8
C-H: CNc1ccc(C(C)(COc2[c]con2)CC(N)=O)o1 + [H] (hydrogen atom), 122.5

**N#Cc1nccc(C(N)=O)n1**

C-C: N#Cc1n[c]ccn1 + N[C]=O, 99.3
C-N: N#Cc1nccc([C]=O)n1 + [NH2] (amino radical), 107.3
C-H: N#Cc1n[c]cc(C(N)=O)n1 + [H] (hydrogen atom), 108.7
C-H: N#Cc1nc[c]c(C(N)=O)n1 + [H] (hydrogen atom), 117.6
N-H: N#Cc1nccc(C([NH])=O)n1 + [H] (hydrogen atom), 118.0
C-C: [C]#N + NC(=O)c1ccn[c]n1, 124.8

**O=C1CC(CCl)C(=O)O1**

C-C: O=C1[CH]CC(=O)O1 + [CH2]Cl, 81.9
C-Cl: [CH2]C1CC(=O)OC1=O + [Cl] (chlorine atom), 84.5
C-H: O=C1C[C](CCl)C(=O)O1 + [H] (hydrogen atom), 91.7
C-H: O=C1[CH]C(CCl)C(=O)O1 + [H] (hydrogen atom), 95.9
C-H: O=C1CC([CH]Cl)C(=O)O1 + [H] (hydrogen atom), 98.6

**CC(=O)Oc1cccc(C(F)(F)F)c1**

C-O: C[C]=O (acetyl radical) + [O]c1cccc(C(F)(F)F)c1, 77.3
C-C: [CH3] (methyl radical) + O=[C]Oc1cccc(C(F)(F)F)c1, 93.8
C-H: [CH2]C(=O)Oc1cccc(C(F)(F)F)c1 + [H] (hydrogen atom), 98.6
C-O: CC([O])=O + FC(F)(F)c1c[c]ccc1, 99.9
C-C: CC(=O)Oc1c[c]ccc1 + F[C](F)F, 110.2
C-H: CC(=O)Oc1c[c]cc(C(F)(F)F)c1 + [H] (hydrogen atom), 113.6
C-H: CC(=O)Oc1cc[c]c(C(F)(F)F)c1 + [H] (hydrogen atom), 114.7
C-H: CC(=O)Oc1[c]c(C(F)(F)F)ccc1 + [H] (hydrogen atom), 114.8
C-H: CC(=O)Oc1[c]ccc(C(F)(F)F)c1 + [H] (hydrogen atom), 115.1
C-F: CC(=O)Oc1cccc([C](F)F)c1 + [F] (fluorine atom), 119.0